# Bond dissociation enthalpy by substituent, computed (gas phase, 298.15 K, machine-learned potential, ±0.5 kcal/mol)

| substituent | molecule | product | bond dissociation enthalpy (kcal/mol) |
| --- | --- | --- | --- |
| carboxymethyl | NCC(N)CCC(=O)O | [CH2]N + N[CH]CCC(=O)O | 76.0 |
| carbamoyl | NCC(N)CC(N)=O | [CH2]N + N[CH]CC(N)=O | 77.7 |
| fluoro | NCC(N)CF | [CH2]N + N[CH]CF | 75.3 |
| H | CC(N)CN | C[CH]N + [CH2]N | 76.8 |
| ethynyl | C#CCC(N)CN | C#CC[CH]N + [CH2]N | 77.3 |
| tert-butyl | CC(C)(C)CC(N)CN | CC(C)(C)C[CH]N + [CH2]N | 74.7 |
| cyano | N#CCC(N)CN | N#CC[CH]N + [CH2]N | 77.4 |
| benzyl | NCC(N)CCc1ccccc1 | [CH2]N + N[CH]CCc1ccccc1 | 76.8 |
| cyclobutyl | NCC(N)CC1CCC1 | [CH2]N + N[CH]CC1CCC1 | 76.0 |
| phenyl | NCC(N)Cc1ccccc1 | [CH2]N + N[CH]Cc1ccccc1 | 76.6 |
| carboxy | NCC(N)CC(=O)O | [CH2]N + N[CH]CC(=O)O | 77.9 |
| amino | NCC(N)CN | [CH2]N + N[CH]CN | 75.0 |